Bond dissociation enthalpies, calculated (isolated molecules, 298.15 K, some bonds left out, machine-learned potential, ±0.5 kcal/mol):

CN(C)CCCC1CC1:

bond,radicals formed,bond dissociation enthalpy (kcal/mol)
C-N,methyl radical ([CH3]) + C[N]CCCC1CC1,78.1
C-N,C[N]C + [CH2]CCC1CC1,79.6
C-C,[CH2]N(C)C + [CH2]CC1CC1,81.2
C-C,[CH2]CN(C)C + [CH2]C1CC1,86.4
C-C,[CH2]CCN(C)C + [CH]1CC1,98.6
C-H,[CH2]N(C)CCCC1CC1 + hydrogen atom ([H]),93.1
C-H,CN(C)[CH]CCC1CC1 + hydrogen atom ([H]),92.4
C-H,CN(C)C[CH]CC1CC1 + hydrogen atom ([H]),98.5
C-H,CN(C)CC[CH]C1CC1 + hydrogen atom ([H]),97.6
C-H,CN(C)CCC[C]1CC1 + hydrogen atom ([H]),106.1
C-H,CN(C)CCCC1[CH]C1 + hydrogen atom ([H]),108.7

ClC=CCBr:

bond,radicals formed,bond dissociation enthalpy (kcal/mol)
C-Cl,chlorine atom ([Cl]) + [CH]=CCBr,95.4
C-C,[CH]=CCl + [CH2]Br,101.5
C-Br,[CH2]C=CCl + bromine atom ([Br]),54.3
C-H,Cl[C]=CCBr + hydrogen atom ([H]),109.5
C-H,ClC=[C]CBr + hydrogen atom ([H]),109.8
C-H,ClC=C[CH]Br + hydrogen atom ([H]),85.0

OCCC(Cc1ccccc1)=NO:

bond,radicals formed,bond dissociation enthalpy (kcal/mol)
C-O,hydroxyl radical ([OH]) + [CH2]CC(Cc1ccccc1)=NO,96.3
C-C,[CH2]O + [CH2]C(Cc1ccccc1)=NO,75.7
C-C,[CH2]CO + ON=[C]Cc1ccccc1,99.7
C-C,OCC[C]=NO + benzyl radical ([CH2]c1ccccc1),84.5
C-C,[CH2]C(CCO)=NO + phenyl radical ([c]1ccccc1),91.4
N-O,[N]=C(CCO)Cc1ccccc1 + hydroxyl radical ([OH]),61.7
O-H,[O]CCC(Cc1ccccc1)=NO + hydrogen atom ([H]),106.1
C-H,O[CH]CC(Cc1ccccc1)=NO + hydrogen atom ([H]),93.9
C-H,OC[CH]C(Cc1ccccc1)=NO + hydrogen atom ([H]),89.8
C-H,OCCC([CH]c1ccccc1)=NO + hydrogen atom ([H]),84.3
C-H,OCCC(Cc1[c]cccc1)=NO + hydrogen atom ([H]),113.0
C-H,OCCC(Cc1c[c]ccc1)=NO + hydrogen atom ([H]),112.6
C-H,OCCC(Cc1cc[c]cc1)=NO + hydrogen atom ([H]),112.9
O-H,[O]N=C(CCO)Cc1ccccc1 + hydrogen atom ([H]),86.3

O=C(O)CNc1cccc(S)c1:

bond,radicals formed,bond dissociation enthalpy (kcal/mol)
C-O,O=[C]CNc1cccc(S)c1 + hydroxyl radical ([OH]),110.8
C-C,O=[C]O + [CH2]Nc1cccc(S)c1,83.8
C-N,[CH2]C(=O)O + [NH]c1cccc(S)c1,69.7
C-N,[NH]CC(=O)O + Sc1c[c]ccc1,101.1
C-S,O=C(O)CNc1c[c]ccc1 + sulfanyl radical ([SH]),87.8
C-H,O=C(O)[CH]Nc1cccc(S)c1 + hydrogen atom ([H]),78.8
N-H,O=C(O)C[N]c1cccc(S)c1 + hydrogen atom ([H]),88.8
C-H,O=C(O)CNc1[c]ccc(S)c1 + hydrogen atom ([H]),113.6
C-H,O=C(O)CNc1c[c]cc(S)c1 + hydrogen atom ([H]),112.4
C-H,O=C(O)CNc1cc[c]c(S)c1 + hydrogen atom ([H]),114.0
S-H,O=C(O)CNc1cccc([S])c1 + hydrogen atom ([H]),80.1
C-H,O=C(O)CNc1[c]c(S)ccc1 + hydrogen atom ([H]),113.1

CC(C)(C)c1cc(C=O)n[nH]1:

bond,radicals formed,bond dissociation enthalpy (kcal/mol)
C-C,methyl radical ([CH3]) + C[C](C)c1cc(C=O)n[nH]1,76.3
C-C,tert-butyl radical (C[C](C)C) + O=Cc1c[c][nH]n1,108.4
C-C,CC(C)(C)c1c[c]n[nH]1 + formyl radical ([CH]=O),104.4
C-H,[CH2]C(C)(C)c1cc(C=O)n[nH]1 + hydrogen atom ([H]),102.0
C-H,CC(C)(C)c1[c]c(C=O)n[nH]1 + hydrogen atom ([H]),121.6
C-H,CC(C)(C)c1cc([C]=O)n[nH]1 + hydrogen atom ([H]),92.1
N-H,CC(C)(C)C1=CC(C=O)=N[N]1 + hydrogen atom ([H]),106.6

O=[N+]([O-])c1cccc(C=CCBr)c1:

bond,radicals formed,bond dissociation enthalpy (kcal/mol)
C-C,O=[N+]([O-])c1c[c]ccc1 + [CH]=CCBr,117.9
C-C,[CH]=Cc1cccc([N+](=O)[O-])c1 + [CH2]Br,100.9
C-Br,[CH2]C=Cc1cccc([N+](=O)[O-])c1 + bromine atom ([Br]),51.8
C-H,O=[N+]([O-])c1[c]ccc(C=CCBr)c1 + hydrogen atom ([H]),116.0
C-H,O=[N+]([O-])c1c[c]cc(C=CCBr)c1 + hydrogen atom ([H]),113.5
C-H,O=[N+]([O-])c1cc[c]c(C=CCBr)c1 + hydrogen atom ([H]),112.8
C-H,O=[N+]([O-])c1cccc([C]=CCBr)c1 + hydrogen atom ([H]),105.1
C-H,O=[N+]([O-])c1cccc(C=[C]CBr)c1 + hydrogen atom ([H]),107.1
C-H,O=[N+]([O-])c1cccc(C=C[CH]Br)c1 + hydrogen atom ([H]),81.4
C-H,O=[N+]([O-])c1[c]c(C=CCBr)ccc1 + hydrogen atom ([H]),115.0
C-N,O=[N+][O-] + BrCC=Cc1c[c]ccc1,73.2

COC1NC1(N)F:

bond,radicals formed,bond dissociation enthalpy (kcal/mol)
C-O,methoxy radical (C[O]) + NC1(F)[CH]N1,93.6
C-N,COC1N[C]1F + amino radical ([NH2]),100.7
C-F,COC1N[C]1N + fluorine atom ([F]),118.8
C-H,[CH2]OC1NC1(N)F + hydrogen atom ([H]),98.3
C-H,CO[C]1NC1(N)F + hydrogen atom ([H]),102.7
N-H,COC1[N]C1(N)F + hydrogen atom ([H]),100.1
N-H,COC1NC1([NH])F + hydrogen atom ([H]),99.2

ON=CC1CC(B(O)O)NCN1:

bond,radicals formed,bond dissociation enthalpy (kcal/mol)
N-O,hydroxyl radical ([OH]) + [N]=CC1CC(B(O)O)NCN1,61.8
C-C,[CH]=NO + OB(O)C1C[CH]NCN1,90.1
C-B,ON=CC1C[CH]NCN1 + O[B]O,94.0
B-O,O[B]C1CC(C=NO)NCN1 + hydroxyl radical ([OH]),148.5
O-H,[O]N=CC1CC(B(O)O)NCN1 + hydrogen atom ([H]),84.9
C-H,ON=[C]C1CC(B(O)O)NCN1 + hydrogen atom ([H]),105.8
C-H,ON=C[C]1CC(B(O)O)NCN1 + hydrogen atom ([H]),77.9
C-H,ON=CC1[CH]C(B(O)O)NCN1 + hydrogen atom ([H]),100.6
O-H,[O]B(O)C1CC(C=NO)NCN1 + hydrogen atom ([H]),112.6
N-H,ON=CC1CC(B(O)O)[N]CN1 + hydrogen atom ([H]),94.4
C-H,ON=CC1CC(B(O)O)N[CH]N1 + hydrogen atom ([H]),89.1
N-H,ON=CC1CC(B(O)O)NC[N]1 + hydrogen atom ([H]),96.7